**Calculated bond dissociation enthalpies (gas phase, 298.15 K, from a machine-learned potential, ±2 kJ/mol)**

CSc1ccncc1S(C)(=O)=O

bond: radicals formed; bond dissociation enthalpy (kJ/mol)
- C-S: CSc1ccncc1[S](=O)=O + methyl radical ([CH3]); 304.5
- C-S: methyl radical ([CH3]) + CS(=O)(=O)c1cnccc1[S]; 305.7
- C-S: CSc1[c]cncc1 + C[S](=O)=O; 335.4
- C-S: C[S] + CS(=O)(=O)c1[c]ccnc1; 365.5
- C-H: [CH2]Sc1ccncc1S(C)(=O)=O + hydrogen atom ([H]); 397.8
- C-H: [CH2]S(=O)(=O)c1cnccc1SC + hydrogen atom ([H]); 437.8
- C-H: CSc1c[c]ncc1S(C)(=O)=O + hydrogen atom ([H]); 450.0
- C-H: CSc1ccn[c]c1S(C)(=O)=O + hydrogen atom ([H]); 457.9
- C-H: CSc1[c]cncc1S(C)(=O)=O + hydrogen atom ([H]); 470.2

CSc1ccncc1SC

- C-S: CSc1ccncc1[S] + methyl radical ([CH3]); 277.7
- C-S: methyl radical ([CH3]) + CSc1cnccc1[S]; 304.0
- C-S: CSc1[c]cncc1 + C[S]; 361.7
- C-S: C[S] + CSc1[c]ccnc1; 363.7
- C-H: [CH2]Sc1cnccc1SC + hydrogen atom ([H]); 399.1
- C-H: [CH2]Sc1ccncc1SC + hydrogen atom ([H]); 399.2
- C-H: CSc1c[c]ncc1SC + hydrogen atom ([H]); 448.5
- C-H: CSc1[c]nccc1SC + hydrogen atom ([H]); 453.3
- C-H: CSc1[c]cncc1SC + hydrogen atom ([H]); 468.6

CSc1cnccc1C

- C-S: methyl radical ([CH3]) + Cc1ccncc1[S]; 275.7
- C-S: C[S] + Cc1[c]cncc1; 358.2
- C-H: [CH2]c1ccncc1SC + hydrogen atom ([H]); 377.1
- C-H: [CH2]Sc1cnccc1C + hydrogen atom ([H]); 389.3
- C-C: CSc1[c]ccnc1 + methyl radical ([CH3]); 428.4
- C-H: CSc1[c]nccc1C + hydrogen atom ([H]); 436.3
- C-H: CSc1cn[c]cc1C + hydrogen atom ([H]); 448.3
- C-H: CSc1cnc[c]c1C + hydrogen atom ([H]); 471.4

CSc1cnccc1C#N

- C-S: methyl radical ([CH3]) + N#Cc1ccncc1[S]; 288.7
- C-S: C[S] + N#Cc1[c]cncc1; 366.4
- C-H: [CH2]Sc1cnccc1C#N + hydrogen atom ([H]); 399.9
- C-H: CSc1cn[c]cc1C#N + hydrogen atom ([H]); 453.2
- C-H: CSc1[c]nccc1C#N + hydrogen atom ([H]); 455.3
- C-H: CSc1cnc[c]c1C#N + hydrogen atom ([H]); 479.0
- C-C: CSc1[c]ccnc1 + [C]#N; 543.5